Bonds broken and formed (calculated, gas phase, 298.15 K, bond dissociation enthalpies in kcal/mol, ±0.6 kcal/mol)

CC#CCC(N)(O)c1ccc(Cl)cc1 + hydrogen chloride, Cl → NC(O)(CCl)c1ccc(Cl)cc1 + propyne, C#CC; broken C-C in CC#CCC(N)(O)c1ccc(Cl)cc1 127.5, Cl-H in hydrogen chloride, Cl 103.0; formed C-Cl in NC(O)(CCl)c1ccc(Cl)cc1 87.3, C-H in propyne, C#CC 133.4; ΔH 230.5 - 220.7 = 9.8 kcal/mol

C=CCNC(=O)NOC + methane, C → dimethyl ether, COC + C=CCNC(N)=O; broken O-N in C=CCNC(=O)NOC 58.9, C-H in methane, C 104.7; formed O-C in dimethyl ether, COC 83.5, N-H in C=CCNC(N)=O 107.7; ΔH 163.6 - 191.2 = -27.6 kcal/mol